Bonds broken and formed, calculated (gas phase, 298.15 K, bond dissociation enthalpies in kJ/mol, machine-learned potential, ±2 kJ/mol)

CC(=O)c1ccno1 + water, O -> Oc1ccno1 + acetaldehyde, CC=O; broken C-C in CC(=O)c1ccno1 432.3, O-H in water, O 496.4; formed C-O in Oc1ccno1 496.4, C-H in acetaldehyde, CC=O 372.9; ΔH 928.7 - 869.3 = 59.4 kJ/mol

C#Cc1ncccc1-c1ccccc1 + hydrogen fluoride, F -> Fc1ncccc1-c1ccccc1 + acetylene, C#C; broken C-C in C#Cc1ncccc1-c1ccccc1 549.4, F-H in hydrogen fluoride, F 570.3; formed C-F in Fc1ncccc1-c1ccccc1 521.0, C-H in acetylene, C#C 557.2; ΔH 1119.7 - 1078.2 = 41.5 kJ/mol

NC(=S)CCl + ammonia, N -> hydrazine, NN + S=CCCl; broken N-C in NC(=S)CCl 425.2, N-H in ammonia, N 448.6; formed N-N in hydrazine, NN 273.5, C-H in S=CCCl 388.9; ΔH 873.8 - 662.4 = 211.4 kJ/mol

CC(C)(C)c1ccc2ccc(C3CC3)cc2n1 + hydrogen chloride, Cl -> CC(C)(C)Cl + c1cnc2cc(C3CC3)ccc2c1; broken C-C in CC(C)(C)c1ccc2ccc(C3CC3)cc2n1 395.8, Cl-H in hydrogen chloride, Cl 431.1; formed C-Cl in CC(C)(C)Cl 357.3, C-H in c1cnc2cc(C3CC3)ccc2c1 443.4; ΔH 826.9 - 800.7 = 26.2 kJ/mol

CS(=O)(=O)C(CCl)=NO + ammonia, N -> CS(=O)(=O)C(CN)=NO + hydrogen chloride, Cl; broken C-Cl in CS(=O)(=O)C(CCl)=NO 288.2, N-H in ammonia, N 448.6; formed C-N in CS(=O)(=O)C(CN)=NO 314.6, Cl-H in hydrogen chloride, Cl 431.1; ΔH 736.8 - 745.7 = -8.9 kJ/mol